A relaxed molecule, computed positions (Å). Atoms in the order of the SMILES, hydrogens last

C=C[C@@H](N/C=C\C1CC1)C(C)=O

C3 [C@@H]: H16, N4, C10 clockwise seen from C2
C5=C6 Z: N4 and C7 on the same side

{"atoms": ["C", "C", "C", "N", "C", "C", "C", "C", "C", "C", "C", "O", "H", "H", "H", "H", "H", "H", "H", "H", "H", "H", "H", "H", "H", "H", "H"],
 "positions": [[-0.099, -3.17, 0.263], [0.838, -2.414, 0.827], [0.85, -0.904, 0.771], [-0.13, -0.361, -0.125], [0.171, -0.281, -1.475], [-0.412, 0.569, -2.334], [-1.438, 1.553, -1.909], [-1.069, 2.641, -0.927], [-1.34, 2.978, -2.366], [0.638, -0.308, 2.164], [1.473, -0.862, 3.285], [-0.165, 0.58, 2.34], [-0.056, -4.248, 0.334], [-0.92, -2.722, -0.279], [1.662, -2.879, 1.357], [1.872, -0.596, 0.493], [-0.613, 0.438, 0.262], [0.901, -1.003, -1.821], [-0.143, 0.504, -3.379], [-2.447, 1.17, -1.803], [-0.041, 2.674, -0.596], [-1.799, 2.933, -0.188], [-0.49, 3.236, -2.981], [-2.253, 3.504, -2.6], [2.501, -1.034, 2.965], [1.447, -0.175, 4.126], [1.06, -1.823, 3.593]]}